## Bonds broken and formed, calculated (gas phase, 298.15 K, bond dissociation enthalpies in kcal/mol, machine-learned potential, ±0.6 kcal/mol)

CC(=O)NCC(C)COC(C)=O + chlorine, ClCl -> hydrogen chloride, Cl + CC(=O)NCC(C)C(Cl)OC(C)=O; broken H-C in CC(=O)NCC(C)COC(C)=O 97.2, Cl-Cl in chlorine, ClCl 57.8; formed H-Cl in hydrogen chloride, Cl 103.0, C-Cl in CC(=O)NCC(C)C(Cl)OC(C)=O 84.3; ΔH 155.0 - 187.3 = -32.3 kcal/mol

CC(=O)OCC(C)CBr + chlorine, ClCl -> CC(=O)OCC(C)(Cl)CBr + hydrogen chloride, Cl; broken C-H in CC(=O)OCC(C)CBr 94.3, Cl-Cl in chlorine, ClCl 57.8; formed C-Cl in CC(=O)OCC(C)(Cl)CBr 80.1, H-Cl in hydrogen chloride, Cl 103.0; ΔH 152.1 - 183.1 = -31.0 kcal/mol